Conformers, computed (isolated molecules, atoms numbered as in the SMILES, hydrogens last, machine-learned potential, ±0.004 eV)

**CN(C)CNC(=O)OCO**

conformer,shape,ΔE (eV)
1,C1-N2-C4-N5 -168°; N2-C4-N5-C6 -106°; C4-N5-C6-O7 -5°; N5-C6-O8-C9 -179°; C6-O8-C9-O10 -68°; hydrogen bond O10-H···O7 2.17 Å,0.000
2,C1-N2-C4-N5 -63°; N2-C4-N5-C6 -95°; C4-N5-C6-O7 174°; N5-C6-O8-C9 -178°; C6-O8-C9-O10 -67°; hydrogen bond O10-H···O7 2.16 Å,0.031
3,C1-N2-C4-N5 63°; N2-C4-N5-C6 96°; C4-N5-C6-O7 -175°; N5-C6-O8-C9 -179°; C6-O8-C9-O10 -67°; hydrogen bond O10-H···O7 2.15 Å,0.037
4,C1-N2-C4-N5 70°; N2-C4-N5-C6 -102°; C4-N5-C6-O7 169°; N5-C6-O8-C9 179°; C6-O8-C9-O10 67°; hydrogen bond O10-H···O7 2.15 Å,0.063

**NCCO/C=C/C=O**

conformer,shape,ΔE (eV)
1,H9-N1-C2-C3 -61°; N1-C2-C3-O4 -62°; C2-C3-O4-C5 179°; C3-O4-C5-C6 0°; C5-C6-C7-O8 180°,0.000
2,H9-N1-C2-C3 75°; N1-C2-C3-O4 -179°; C2-C3-O4-C5 178°; C3-O4-C5-C6 0°; C5-C6-C7-O8 180°,0.038
3,H9-N1-C2-C3 180°; N1-C2-C3-O4 -64°; C2-C3-O4-C5 -82°; C3-O4-C5-C6 -1°; C5-C6-C7-O8 180°,0.047
4,H9-N1-C2-C3 -60°; N1-C2-C3-O4 -60°; C2-C3-O4-C5 -82°; C3-O4-C5-C6 -1°; C5-C6-C7-O8 179°,0.059
5,H9-N1-C2-C3 178°; N1-C2-C3-O4 66°; C2-C3-O4-C5 -179°; C3-O4-C5-C6 0°; C5-C6-C7-O8 1°,0.065

**CCc1nccc(OC(C)=O)n1**

conformer,shape,ΔE (eV)
1,C1-C2-C3-N4 -94°; C6-C7-O8-C9 -47°; C7-O8-C9-C10 178°,0.000
2,C1-C2-C3-N4 -93°; C6-C7-O8-C9 46°; C7-O8-C9-C10 -178°,0.000
3,C1-C2-C3-N4 91°; C6-C7-O8-C9 -73°; C7-O8-C9-C10 180°,0.011
4,C1-C2-C3-N4 -96°; C6-C7-O8-C9 153°; C7-O8-C9-C10 -35°,0.098
5,C1-C2-C3-N4 -92°; C6-C7-O8-C9 -153°; C7-O8-C9-C10 35°,0.101

**C=C(/C=C/C#N)[Si](C)(C)C**

conformer,shape,ΔE (eV)
1,C1-C2-C3-C4 -180°; C1-C2-Si7-C8 -119°,0.000
2,C1-C2-C3-C4 -44°; C1-C2-Si7-C8 121°,0.072

**NCc1ccc2cc(Br)oc2c1**

conformer,shape,ΔE (eV)
1,H13-N1-C2-C3 -66°; N1-C2-C3-C4 -47°,0.000
2,H13-N1-C2-C3 -58°; N1-C2-C3-C4 -88°,0.003

**CC(=O)C[C@H]1CN1C#N**

conformer,shape,ΔE (eV)
1,C1-C2-C4-C5 151°; C2-C4-C5-C6 -148°,0.000
2,C1-C2-C4-C5 179°; C2-C4-C5-C6 90°,0.007
3,C1-C2-C4-C5 174°; C2-C4-C5-C6 90°,0.009
4,C1-C2-C4-C5 -104°; C2-C4-C5-C6 -35°,0.015
5,C1-C2-C4-C5 166°; C2-C4-C5-C6 -156°,0.019